Vibrations (calculated, gas phase, harmonic):

C=C[C@@H](SC)S/C=C\CN, C7H13NS2:

Harmonic vibrations (cm^-1): 22, 49, 61, 70, 93, 139, 162, 167, 204, 243, 249, 312, 316, 372, 470, 504, 558, 602, 705, 723, 746, 785, 796, 852, 927, 938, 954, 963, 981, 1004, 1012, 1053, 1096, 1109, 1176, 1209, 1219, 1264, 1324, 1326, 1353, 1358, 1427, 1454, 1471, 1493, 1506, 1657, 1667, 1686, 2989, 3043, 3049, 3049, 3135, 3151, 3152, 3162, 3167, 3180, 3245, 3504, 3592
Zero-point energy: 497.9 kJ/mol
Entropy at 298.15 K (vibrations below 60 cm^-1 counted as 60): 485.1 J/(mol K)
Rotational constants (GHz): 1.637, 0.499, 0.435

N#C[C@@H](COc1ccccc1)OC(F)(F)F, C10H8F3NO2:

Harmonic vibrations (cm^-1): 24, 28, 36, 57, 85, 124, 156, 174, 232, 242, 275, 373, 410, 418, 428, 451, 512, 539, 568, 599, 621, 623, 658, 700, 703, 764, 826, 831, 867, 902, 979, 982, 1000, 1003, 1016, 1046, 1101, 1114, 1130, 1143, 1173, 1197, 1210, 1259, 1274, 1290, 1308, 1327, 1333, 1361, 1406, 1436, 1493, 1509, 1536, 1640, 1654, 2302, 3025, 3077, 3097, 3188, 3194, 3206, 3213, 3218
Zero-point energy: 446.6 kJ/mol
Entropy at 298.15 K (vibrations below 60 cm^-1 counted as 60): 505.1 J/(mol K)
Rotational constants (GHz): 1.018, 0.253, 0.215

N[C@@H]1CC(=O)N(Cc2ccccc2)C1, C11H14N2O:

Harmonic vibrations (cm^-1): 24, 45, 50, 110, 124, 189, 222, 259, 304, 364, 385, 411, 413, 477, 512, 572, 597, 628, 678, 701, 716, 774, 822, 831, 856, 866, 892, 914, 936, 954, 978, 993, 1010, 1018, 1050, 1058, 1067, 1103, 1108, 1173, 1175, 1188, 1199, 1220, 1236, 1259, 1282, 1299, 1326, 1344, 1352, 1372, 1387, 1420, 1459, 1465, 1484, 1490, 1532, 1533, 1634, 1653, 1658, 1762, 3020, 3052, 3052, 3095, 3100, 3119, 3129, 3167, 3178, 3187, 3197, 3208, 3485, 3574
Zero-point energy: 624.9 kJ/mol
Entropy at 298.15 K (vibrations below 60 cm^-1 counted as 60): 462.5 J/(mol K)
Rotational constants (GHz): 1.456, 0.413, 0.371